Bond strengths of CC(O)=C=O, computed (isolated molecules, 298.15 K, machine-learned potential, ±0.4 kcal/mol)

| bond | radicals formed | bond dissociation enthalpy (kcal/mol) |
| --- | --- | --- |
| C-C | [CH3] + O=C=[C]O | 83.8 |
| C-O | C[C]=C=O + [OH] | 86.8 |
| C-H | [CH2]C(O)=C=O + [H] | 78.5 |
| O-H | CC([O])=C=O + [H] | 69.2 |